Tautomeric equilibria (computed, isolated molecules, 298.15 K, ±1.5 kJ/mol):

tautomer A: tautomer B, ΔH (A to B) (kJ/mol), ΔG (A to B) (kJ/mol), B at equilibrium (%)
N=C(O)c1cn[nH]c1: NC(=O)c1cn[nH]c1, -47, -49, >99
NC(O)=C1C=NN=C1: NC(=O)c1cn[nH]c1, -130, -127, >99
NC(=O)C1C=NN=C1: NC(=O)c1cn[nH]c1, -109, -108, >99
N=C(O)C1C=NN=C1: NC(=O)c1cn[nH]c1, -162, -163, >99
NC(=O)c1c[nH]nn1: NC(=O)c1cn[nH]n1, -7, -8, 96
NC(O)=C1C=NN=N1: NC(=O)c1cn[nH]n1, -108, -110, >99
N=C(O)c1cn[nH]n1: NC(=O)c1cn[nH]n1, -53, -55, >99
NC(=O)c1cnn[nH]1: NC(=O)c1cn[nH]n1, -18, -16, >99
N=C(O)c1cncnn1: NC(=O)c1cncnn1, -50, -53, >99
N=C(O)c1cnncn1: NC(=O)c1cnncn1, -50, -52, >99